Computed bond dissociation enthalpies (gas phase, 298.15 K, from a machine-learned potential, ±0.5 kcal/mol)

OCc1cccc(O)c1:

{"bond": "C-H", "radicals_formed": "OCc1[c]c(O)ccc1 + hydrogen atom ([H])", "bond_dissociation_enthalpy_kcal_per_mol": 114.2}
{"bond": "C-H", "radicals_formed": "OCc1cc[c]c(O)c1 + hydrogen atom ([H])", "bond_dissociation_enthalpy_kcal_per_mol": 113.8}
{"bond": "C-H", "radicals_formed": "OCc1[c]ccc(O)c1 + hydrogen atom ([H])", "bond_dissociation_enthalpy_kcal_per_mol": 113.7}
{"bond": "C-H", "radicals_formed": "OCc1c[c]cc(O)c1 + hydrogen atom ([H])", "bond_dissociation_enthalpy_kcal_per_mol": 112.7}
{"bond": "C-O", "radicals_formed": "OCc1c[c]ccc1 + hydroxyl radical ([OH])", "bond_dissociation_enthalpy_kcal_per_mol": 111.6}
{"bond": "O-H", "radicals_formed": "[O]Cc1cccc(O)c1 + hydrogen atom ([H])", "bond_dissociation_enthalpy_kcal_per_mol": 105.0}
{"bond": "C-C", "radicals_formed": "[CH2]O + Oc1c[c]ccc1", "bond_dissociation_enthalpy_kcal_per_mol": 99.4}
{"bond": "O-H", "radicals_formed": "[O]c1cccc(CO)c1 + hydrogen atom ([H])", "bond_dissociation_enthalpy_kcal_per_mol": 87.7}
{"bond": "C-H", "radicals_formed": "O[CH]c1cccc(O)c1 + hydrogen atom ([H])", "bond_dissociation_enthalpy_kcal_per_mol": 83.8}
{"bond": "C-O", "radicals_formed": "hydroxyl radical ([OH]) + [CH2]c1cccc(O)c1", "bond_dissociation_enthalpy_kcal_per_mol": 81.6}

Sc1cccc(Br)c1:

{"bond": "C-H", "radicals_formed": "Sc1cc[c]c(Br)c1 + hydrogen atom ([H])", "bond_dissociation_enthalpy_kcal_per_mol": 114.8}
{"bond": "C-H", "radicals_formed": "Sc1[c]c(Br)ccc1 + hydrogen atom ([H])", "bond_dissociation_enthalpy_kcal_per_mol": 114.1}
{"bond": "C-H", "radicals_formed": "Sc1[c]ccc(Br)c1 + hydrogen atom ([H])", "bond_dissociation_enthalpy_kcal_per_mol": 113.6}
{"bond": "C-H", "radicals_formed": "Sc1c[c]cc(Br)c1 + hydrogen atom ([H])", "bond_dissociation_enthalpy_kcal_per_mol": 112.8}
{"bond": "C-S", "radicals_formed": "sulfanyl radical ([SH]) + Brc1c[c]ccc1", "bond_dissociation_enthalpy_kcal_per_mol": 87.5}
{"bond": "C-Br", "radicals_formed": "Sc1c[c]ccc1 + bromine atom ([Br])", "bond_dissociation_enthalpy_kcal_per_mol": 81.8}
{"bond": "S-H", "radicals_formed": "[S]c1cccc(Br)c1 + hydrogen atom ([H])", "bond_dissociation_enthalpy_kcal_per_mol": 81.1}

C#Cc1ccccc1C:

{"bond": "C-C", "radicals_formed": "[C]#C + Cc1[c]cccc1", "bond_dissociation_enthalpy_kcal_per_mol": 140.4}
{"bond": "C-H", "radicals_formed": "[C]#Cc1ccccc1C + hydrogen atom ([H])", "bond_dissociation_enthalpy_kcal_per_mol": 130.0}
{"bond": "C-H", "radicals_formed": "C#Cc1[c]cccc1C + hydrogen atom ([H])", "bond_dissociation_enthalpy_kcal_per_mol": 113.7}
{"bond": "C-H", "radicals_formed": "C#Cc1c[c]ccc1C + hydrogen atom ([H])", "bond_dissociation_enthalpy_kcal_per_mol": 113.1}
{"bond": "C-H", "radicals_formed": "C#Cc1cc[c]cc1C + hydrogen atom ([H])", "bond_dissociation_enthalpy_kcal_per_mol": 112.7}
{"bond": "C-H", "radicals_formed": "C#Cc1ccc[c]c1C + hydrogen atom ([H])", "bond_dissociation_enthalpy_kcal_per_mol": 112.7}
{"bond": "C-C", "radicals_formed": "C#Cc1[c]cccc1 + methyl radical ([CH3])", "bond_dissociation_enthalpy_kcal_per_mol": 105.3}
{"bond": "C-H", "radicals_formed": "C#Cc1ccccc1[CH2] + hydrogen atom ([H])", "bond_dissociation_enthalpy_kcal_per_mol": 89.5}

C#Cc1ccccc1F:

{"bond": "C-C", "radicals_formed": "[C]#C + Fc1[c]cccc1", "bond_dissociation_enthalpy_kcal_per_mol": 140.8}
{"bond": "C-H", "radicals_formed": "[C]#Cc1ccccc1F + hydrogen atom ([H])", "bond_dissociation_enthalpy_kcal_per_mol": 131.4}
{"bond": "C-F", "radicals_formed": "C#Cc1[c]cccc1 + fluorine atom ([F])", "bond_dissociation_enthalpy_kcal_per_mol": 126.5}
{"bond": "C-H", "radicals_formed": "C#Cc1ccc[c]c1F + hydrogen atom ([H])", "bond_dissociation_enthalpy_kcal_per_mol": 115.4}
{"bond": "C-H", "radicals_formed": "C#Cc1[c]cccc1F + hydrogen atom ([H])", "bond_dissociation_enthalpy_kcal_per_mol": 114.3}
{"bond": "C-H", "radicals_formed": "C#Cc1c[c]ccc1F + hydrogen atom ([H])", "bond_dissociation_enthalpy_kcal_per_mol": 113.8}
{"bond": "C-H", "radicals_formed": "C#Cc1cc[c]cc1F + hydrogen atom ([H])", "bond_dissociation_enthalpy_kcal_per_mol": 113.3}